Calculated conformers of C[Si](C)(C)/N=C\C=C/C1CCC1 (isolated molecules, atoms numbered as in the SMILES, hydrogens last, machine-learned potential, ±0.004 eV):

conformer	shape	energy above the lowest (eV)
1	C1-Si2-N5-C6 179°; N5-C6-C7-C8 178°; C7-C8-C9-C10 130°	0.000
2	C1-Si2-N5-C6 175°; N5-C6-C7-C8 -177°; C7-C8-C9-C10 127°	0.000